Electron affinities of radicals, computed (gas phase, 298.15 K, ±0.03 eV)

radical	anion	electron affinity (eV)
[O]B(O)CCC(Br)c1ccc(Cl)cc1	[O-]B(O)CCC(Br)c1ccc(Cl)cc1	3.665